# Geometry, calculated (gas phase, Å, at the energy minimum)

## C#CCC(=O)CC(=O)C#CC, C9H8O2

19
C#CCC(=O)CC(=O)C#CC
C -0.628 -2.899 0.539
C -0.656 -2.118 1.456
C -0.699 -1.144 2.542
C -1.206 0.231 2.123
O -1.814 0.923 2.903
C -0.914 0.696 0.713
C 0.567 0.703 0.395
O 1.416 0.572 1.250
C 0.902 0.911 -0.999
C 1.151 1.087 -2.168
C 1.486 1.297 -3.570
H -0.596 -3.601 -0.256
H 0.310 -0.988 2.928
H -1.327 -1.490 3.360
H -1.302 1.707 0.588
H -1.420 0.048 -0.004
H 2.294 0.633 -3.869
H 0.624 1.110 -4.207
H 1.813 2.324 -3.725

Rotational constants (GHz): 1.749, 0.606, 0.516

## CC(=O)[C@H]1C[C@H](O[C@H]2CC[C@H]3COC[C@@H](CO)[C@H]32)N[C@H]1[N+](=O)[O-], C15H24N2O6

47
CC(=O)[C@H]1C[C@H](O[C@H]2CC[C@H]3COC[C@@H](CO)[C@H]32)N[C@H]1[N+](=O)[O-]
C 3.132 -4.257 -0.847
C 2.791 -3.148 -1.800
O 3.129 -3.159 -2.962
C 1.951 -1.997 -1.277
C 2.073 -1.605 0.202
C 1.871 -0.075 0.239
O 0.827 0.369 1.065
C -0.477 -0.083 0.721
C -1.277 -0.441 1.975
C -2.755 -0.257 1.584
C -2.744 0.347 0.162
C -3.853 1.341 -0.147
O -3.599 2.635 0.385
C -2.394 3.166 -0.157
C -1.187 2.410 0.385
C -0.966 2.771 1.856
O -2.058 2.506 2.719
C -1.336 0.934 -0.037
N 1.646 0.284 -1.157
C 2.187 -0.697 -2.028
N 3.694 -0.455 -2.224
O 4.013 0.231 -3.177
O 4.457 -0.883 -1.368
H 3.910 -3.909 -0.167
H 2.269 -4.532 -0.242
H 3.498 -5.114 -1.403
H 0.914 -2.277 -1.491
H 1.332 -2.096 0.829
H 3.060 -1.843 0.587
H 2.752 0.416 0.655
H -0.397 -0.967 0.079
H -1.010 0.248 2.773
H -1.046 -1.450 2.314
H -3.302 -1.199 1.588
H -3.243 0.414 2.286
H -2.854 -0.473 -0.554
H -4.801 1.017 0.280
H -3.977 1.435 -1.233
H -2.365 4.215 0.136
H -2.435 3.110 -1.251
H -0.298 2.796 -0.126
H -0.109 2.233 2.252
H -0.726 3.841 1.883
H -2.864 2.701 2.228
H -1.080 0.906 -1.098
H 1.855 1.242 -1.399
H 1.791 -0.650 -3.036

Rotational constants (GHz): 0.555, 0.133, 0.126

## CC(=O)[C@H]1C[C@H](O[C@H]2CC[C@H]3COC[C@@H](CO)[C@@H]32)N[C@H]1[N+](=O)[O-], C15H24N2O6

47
CC(=O)[C@H]1C[C@H](O[C@H]2CC[C@H]3COC[C@@H](CO)[C@@H]32)N[C@H]1[N+](=O)[O-]
C -2.165 -5.150 -0.864
C -0.959 -4.368 -1.304
O 0.005 -4.886 -1.816
C -0.974 -2.870 -1.022
C 0.373 -2.177 -1.193
C 0.007 -0.707 -1.343
O 0.168 -0.080 -0.088
C 0.059 1.342 -0.108
C -1.390 1.882 0.000
C -1.359 2.981 1.091
C 0.127 3.281 1.274
C 0.590 3.887 2.581
O 2.007 3.947 2.617
C 2.617 2.671 2.488
C 2.270 1.988 1.166
C 2.957 0.632 1.019
O 2.365 -0.385 1.808
C 0.755 1.907 1.114
N -1.386 -0.717 -1.772
C -1.864 -2.031 -1.948
N -1.683 -2.541 -3.399
O -0.987 -1.892 -4.160
O -2.268 -3.576 -3.670
H -3.079 -4.675 -1.216
H -2.197 -5.173 0.226
H -2.104 -6.163 -1.248
H -1.367 -2.714 -0.014
H 1.049 -2.339 -0.358
H 0.851 -2.548 -2.098
H 0.630 -0.184 -2.074
H 0.544 1.709 -1.022
H -2.055 1.063 0.263
H -1.730 2.283 -0.954
H -1.766 2.594 2.028
H -1.944 3.857 0.818
H 0.476 3.924 0.458
H 0.216 3.280 3.418
H 0.242 4.910 2.713
H 3.689 2.847 2.563
H 2.313 2.022 3.319
H 2.621 2.634 0.354
H 2.959 0.339 -0.035
H 3.997 0.706 1.339
H 1.523 -0.585 1.385
H 0.418 1.301 1.967
H -1.618 -0.077 -2.515
H -2.933 -2.148 -1.788

Rotational constants (GHz): 0.573, 0.123, 0.112

## C=Cc1nc(SC)nnc1O, C6H7N3OS

18
C=Cc1nc(SC)nnc1O
C 1.612 1.491 2.587
C 0.989 1.943 1.496
C 0.365 1.046 0.520
N 0.394 -0.259 0.690
C -0.208 -1.002 -0.259
S -0.131 -2.725 0.032
C -1.016 -3.343 -1.406
N -0.823 -0.552 -1.342
N -0.855 0.779 -1.521
C -0.287 1.553 -0.632
O -0.328 2.883 -0.828
H 1.676 0.431 2.787
H 2.063 2.176 3.289
H 0.920 3.000 1.287
H -2.035 -2.971 -1.416
H -1.013 -4.426 -1.308
H -0.512 -3.048 -2.321
H -0.809 3.023 -1.653

Rotational constants (GHz): 1.745, 0.668, 0.485

## C=CC(=O)/C=C/[C@H](O)CO, C7H10O3

20
C=CC(=O)/C=C/[C@H](O)CO
C -0.428 -3.677 0.302
C -1.011 -2.954 1.262
C -1.095 -1.475 1.297
O -1.692 -0.938 2.215
C -0.453 -0.683 0.217
C -0.574 0.645 0.201
C 0.035 1.527 -0.832
O 0.719 0.751 -1.791
C 0.985 2.524 -0.195
O 1.490 3.319 -1.261
H -0.419 -4.756 0.354
H 0.049 -3.225 -0.554
H -1.486 -3.435 2.107
H 0.108 -1.177 -0.561
H -1.149 1.126 0.985
H -0.765 2.102 -1.317
H 1.219 1.373 -2.329
H 0.451 3.138 0.535
H 1.789 1.981 0.306
H 2.229 3.837 -0.941

Rotational constants (GHz): 3.080, 0.554, 0.487

## C=CC(=O)/C=C\[C@H](O)CO, C7H10O3

20
C=CC(=O)/C=C\[C@H](O)CO
C 1.323 2.036 3.134
C 1.677 1.200 2.157
C 0.655 0.570 1.283
O -0.537 0.820 1.422
C 1.158 -0.365 0.257
C 0.464 -0.754 -0.824
C -0.925 -0.295 -1.197
O -1.904 -0.822 -0.315
C -1.306 -0.793 -2.575
O -1.334 -2.206 -2.610
H 0.279 2.261 3.299
H 2.059 2.501 3.773
H 2.715 0.958 1.972
H 2.166 -0.733 0.398
H 0.932 -1.457 -1.503
H -0.959 0.799 -1.186
H -1.732 -0.396 0.535
H -2.279 -0.374 -2.843
H -0.571 -0.470 -3.311
H -1.880 -2.480 -1.868

Rotational constants (GHz): 4.088, 0.605, 0.557